Computed geometry (gas phase, Å, at the energy minimum)

14
C3H7F2NO
H -0.4387 1.3330 -0.7195
H 0.0904 -1.0993 1.0312
C -0.4360 -0.5824 0.2271
H -2.3699 -0.1565 -0.1915
C 0.0906 0.8311 0.0917
F 2.2613 0.3139 0.8174
H -0.0856 1.3780 1.0154
O -0.1408 -1.2195 -1.0189
C 1.5611 0.8688 -0.2135
F 1.9721 2.1617 -0.3174
H -0.3291 -2.1560 -0.9341
H -2.1873 -1.4711 0.7670
N -1.8289 -0.5477 0.5687
H 1.8406 0.3459 -1.1236

Structure: N[C@@H](O)CC(F)F

16
C5H8N2O
H -0.4782 -1.6654 0.5077
H 0.0680 0.7225 -1.3153
N -1.5144 1.1639 1.3872
H 1.1486 1.0006 2.1019
C -0.4712 0.2273 -0.5082
H 1.6114 1.4346 0.4342
C 0.0716 -1.9690 -1.4958
C 0.1025 -1.1729 -0.2730
H -1.5208 0.1605 -0.7827
H -0.0015 -3.1544 -3.4258
O -1.3767 1.7590 2.4489
C 0.0315 -2.5923 -2.5259
N -0.3981 1.0429 0.6818
H 0.7420 2.5938 1.4744
C 0.8549 1.5466 1.2055
H 1.1305 -1.0978 0.0850

Structure: C#CCCN(C)N=O

48
C19H25N3O
H 1.3150 0.2512 -2.6913
C 2.2527 -0.2715 -2.8405
C 3.6284 -2.2041 -2.4701
C 3.0755 1.7128 -4.1566
N -1.4557 -0.1423 0.0773
H -3.5450 2.2176 2.1949
H -1.5068 3.4190 2.6324
H -1.2933 -1.3804 -1.5570
H -2.1658 1.4790 4.1071
H 2.0862 2.1027 -3.9271
N -3.8138 0.2809 1.5995
H 3.8150 2.4123 -3.7676
C 1.2905 -2.1978 -1.5145
H 5.2768 0.1293 -4.2956
H 3.1872 1.6874 -5.2404
H 0.0789 2.7157 2.3118
C 4.4757 -0.3370 -3.7367
H -0.9799 3.1420 0.9658
H 3.7707 -3.1899 -2.0452
C 2.4159 -1.5449 -2.2900
H 3.1444 -1.2099 -0.0206
C -0.8142 0.4035 1.1180
C -1.5744 0.8244 3.4671
H 0.5547 -2.5973 -2.2160
C -4.7308 0.0321 2.5639
H 5.5943 -2.1187 -3.3287
C 0.5314 0.1462 1.3692
H -5.1990 -1.8714 3.3807
H -5.0988 -1.8932 1.6085
C 1.2571 -0.6921 0.5282
H 1.0238 0.6026 2.2182
H 3.0409 -0.3842 1.4334
N 2.5786 -1.0001 0.7866
C 3.2673 0.3441 -3.5665
O -5.0003 0.8258 3.4532
C 0.5879 -1.2702 -0.5650
H -6.4883 -1.1518 2.4286
H -3.5760 -0.4246 0.9249
C -3.0416 1.4986 1.5505
C -1.5927 1.3457 2.0278
C -5.4136 -1.3121 2.4726
H -3.0451 1.8754 0.5282
C -0.9581 2.7393 1.9793
C -0.7486 -0.9501 -0.7229
H 1.6953 -3.0512 -0.9640
C 4.6551 -1.6007 -3.1935
H -2.0003 -0.1763 3.5260
H -0.5573 0.7844 3.8563

Structure: CC(=O)NCC(C)(C)c1cc(N)c(Cc2cccc(C)c2)cn1

44
C15H20N2O6S
H 2.7394 -0.5148 -2.2154
H -4.7243 -4.1442 -1.6278
C -0.4654 3.2569 1.1077
H 1.7845 -1.7011 1.0656
H 0.1861 2.6553 -1.2228
H -1.5978 0.8334 0.5976
H 3.4081 -2.0827 -1.8433
C 2.7553 -1.2976 -1.4573
H 4.3094 -0.1091 -0.4950
C 0.4260 0.5369 -1.2843
H 0.8243 -1.9906 -2.2501
O -3.7576 -3.1294 -0.0758
C 1.5197 -0.6896 0.7640
C -0.6774 0.7836 1.1802
H -0.9593 0.8319 2.2317
H 1.2824 -2.7849 -0.7401
N -1.9920 -2.3387 -1.1908
H -2.5286 -3.2381 -3.0828
H 0.9862 0.4798 -2.2160
H -0.9699 5.7508 0.4852
C 0.6895 -0.7208 -0.4578
C 0.2338 1.9513 0.8360
C -2.6158 -2.4145 -0.0666
O 0.3951 4.2859 1.0370
H 1.7646 2.1247 -0.6750
C -0.2016 5.5724 1.2331
S -0.7296 -1.8887 1.7606
H -2.9718 -1.8789 1.8682
C -3.8605 -3.5595 -1.3801
N -2.2755 -1.8368 1.1389
C -2.7884 -3.0977 -2.0501
H -0.6280 0.4796 -1.5703
H 3.8501 -1.5625 0.4077
O -0.0913 -3.0981 1.3602
H -0.6481 5.6345 2.2218
O 2.6689 0.0992 0.7031
C 1.2991 -1.8406 -1.2798
H 1.1155 1.9134 1.4768
C 3.4704 -0.7300 -0.1910
O -0.9232 -1.5840 3.1410
C 0.0296 -0.5298 0.9275
O -1.6419 3.3920 1.3327
C 0.7032 1.8939 -0.6363
H 0.6066 6.2872 1.1317

Structure: COC(=O)[C@@H]1CC[C@@]23CCCO[C@H]2[C@@]3(S(=O)(=O)Nc2ncco2)C1

44
C15H20N2O6S
H -0.0260 1.3001 -2.5952
H 3.6097 1.4076 -4.6805
H -1.6670 2.8718 1.7359
H -1.0819 -4.4198 2.6715
O 3.0095 2.1197 -2.2490
H 1.5901 1.7052 0.7670
O -1.1576 -3.1279 1.0305
O -2.1713 -0.0818 -1.9654
H 0.8653 0.5298 4.2022
C 0.6026 0.9069 3.2164
H 1.2968 1.7057 2.9593
H 0.6363 -0.8192 -1.7212
C 0.6186 2.1565 0.5603
O 2.1366 0.5014 -3.5324
C 0.5359 2.5581 -0.9112
C -1.6473 -3.3068 -0.2055
C -0.5336 1.2115 0.8970
C -1.3829 -4.3398 1.6456
C -0.8551 1.4641 3.2638
O -2.9117 -0.7141 0.3241
H 4.1908 0.1964 -3.5275
C -1.9630 -5.1560 0.7458
C 0.7492 1.3481 -1.8322
N -2.1399 -4.4701 -0.4568
H -2.2769 -6.1762 0.8649
H -1.7898 -2.4888 -2.0382
H 0.5412 3.0444 1.1870
H -1.4802 0.7407 3.7867
C -0.2472 -0.1391 1.4349
H -2.5042 1.3200 1.8206
S -1.9214 -0.6935 -0.7005
H -0.8094 2.3487 3.9009
C -0.4357 -0.0125 -0.0521
H 1.2823 3.3184 -1.1327
C 0.7085 0.0265 -1.0399
C 3.3918 0.4478 -4.2200
H 3.2792 -0.3227 -4.9737
C 2.0842 1.4044 -2.5388
H -1.1300 -0.5913 1.8730
H 1.6344 -0.0989 -0.4770
C -1.5303 1.7999 1.8777
H -0.4484 2.9867 -1.1024
O 0.8475 -0.2029 2.2846
N -1.5001 -2.2590 -1.0976

Structure: COC(=O)[C@@H]1CC[C@]23CCCO[C@@H]2[C@]3(S(=O)(=O)Nc2ncco2)C1